A distorted molecule: calculated positions (Å) and forces (kcal/mol/Å, ±0.2); atoms in the order of the SMILES, hydrogens last

CC(C)CC(=O)OC(=O)CC(F)(F)F:

Energy above the relaxed shape: 35.0 kcal/mol

atom x y z Fx Fy Fz
C1 -3.165 0.394 0.734 -14.3 -32.5 -16.4
C2 -2.180 -0.393 -0.210 -92.9 -42.5 39.0
C3 -2.314 0.212 -1.552 -10.3 -149.6 -58.1
C4 -0.817 -0.425 0.373 10.4 6.0 15.1
C5 0.130 -1.354 -0.341 -54.7 -98.7 -27.3
O6 -0.152 -2.353 -1.038 9.9 78.7 43.0
O7 1.409 -1.227 0.061 46.1 42.6 -18.9
C8 2.027 -0.137 -0.617 42.6 -69.9 68.5
O9 1.511 0.517 -1.417 -35.0 39.2 -49.5
C10 3.457 -0.017 -0.118 -49.1 41.3 33.0
C11 3.425 0.771 1.213 -11.2 48.8 7.4
F12 2.799 0.187 2.273 13.9 12.7 -38.4
F13 2.818 2.053 1.021 16.4 -59.6 6.7
F14 4.673 1.054 1.588 -5.5 -7.6 0.9
H15 -4.215 0.365 0.355 20.1 -3.3 0.8
H16 -3.210 -0.008 1.740 5.4 -1.1 4.6
H17 -2.897 1.412 0.762 10.4 31.6 5.1
H18 -2.637 -1.463 -0.196 25.2 35.2 -6.0
H19 -3.287 0.147 -2.048 -0.8 5.0 16.1
H20 -1.947 1.098 -1.535 45.6 142.1 -1.3
H21 -1.651 -0.360 -2.266 -11.1 11.4 13.1
H22 -0.891 -0.723 1.475 10.0 4.5 -33.4
H23 -0.381 0.587 0.340 -0.7 -6.1 4.2
H24 3.995 0.585 -0.810 13.2 7.4 -10.4
H25 3.893 -0.938 0.095 16.2 -35.7 2.2

Bond to hydrogen, length, relaxed length, force on H away from its neighbour:
C1–H15 1.117 1.089 -19.1
C1–H16 1.084 1.090 4.5
C1–H17 1.053 1.092 33.3
C2–H18 1.164 1.092 -42.3
C3–H19 1.094 1.090 -6.9
C3–H20 0.959 1.092 148.7
C3–H21 1.130 1.088 -20.6
C4–H22 1.144 1.094 -34.0
C4–H23 1.102 1.092 -6.0
C10–H24 1.063 1.085 17.6
C10–H25 1.041 1.086 38.8